Enthalpies of homolysis, calculated (gas phase, 298.15 K, machine-learned potential, ±0.5 kcal/mol)

**CSc1c[nH]c(=O)nc1N**

| bond | radicals formed | enthalpy of homolysis (kcal/mol) |
| --- | --- | --- |
| C-H | CSc1[c][nH]c(=O)nc1N + [H] (hydrogen atom) | 112.8 |
| N-H | CSc1c[nH]c(=O)nc1[NH] + [H] (hydrogen atom) | 111.6 |
| C-N | CSc1[c]nc(=O)[nH]c1 + [NH2] (amino radical) | 110.2 |
| N-H | CSC1=C[N]C(=O)N=C1N + [H] (hydrogen atom) | 97.9 |
| C-H | [CH2]Sc1c[nH]c(=O)nc1N + [H] (hydrogen atom) | 95.3 |
| C-S | C[S] + Nc1[c]c[nH]c(=O)n1 | 91.8 |
| C-S | [CH3] (methyl radical) + Nc1nc(=O)[nH]cc1[S] | 61.6 |

**C[Si](C)(C)c1c[nH]c(=O)nc1N**

| bond | radicals formed | enthalpy of homolysis (kcal/mol) |
| --- | --- | --- |
| C-H | C[Si](C)(C)c1[c][nH]c(=O)nc1N + [H] (hydrogen atom) | 110.2 |
| C-Si | C[Si](C)C + Nc1[c]c[nH]c(=O)n1 | 109.2 |
| C-N | C[Si](C)(C)c1[c]nc(=O)[nH]c1 + [NH2] (amino radical) | 105.9 |
| N-H | C[Si](C)(C)c1c[nH]c(=O)nc1[NH] + [H] (hydrogen atom) | 103.8 |
| N-H | C[Si](C)(C)C1=C[N]C(=O)N=C1N + [H] (hydrogen atom) | 103.3 |
| C-H | [CH2][Si](C)(C)c1c[nH]c(=O)nc1N + [H] (hydrogen atom) | 100.1 |
| C-Si | [CH3] (methyl radical) + C[Si](C)c1c[nH]c(=O)nc1N | 91.3 |

**NC(=O)c1c[nH]c(=O)nc1N**

| bond | radicals formed | enthalpy of homolysis (kcal/mol) |
| --- | --- | --- |
| C-H | NC(=O)c1[c][nH]c(=O)nc1N + [H] (hydrogen atom) | 109.2 |
| N-H | [NH]C(=O)c1c[nH]c(=O)nc1N + [H] (hydrogen atom) | 108.5 |
| C-C | N[C]=O + Nc1[c]c[nH]c(=O)n1 | 107.5 |
| C-N | NC(=O)c1[c]nc(=O)[nH]c1 + [NH2] (amino radical) | 107.2 |
| N-H | [NH]c1nc(=O)[nH]cc1C(N)=O + [H] (hydrogen atom) | 105.3 |
| N-H | NC(=O)C1=C[N]C(=O)N=C1N + [H] (hydrogen atom) | 104.2 |
| C-N | [NH2] (amino radical) + Nc1nc(=O)[nH]cc1[C]=O | 96.3 |

**NCc1c[nH]c(=O)nc1N**

| bond | radicals formed | enthalpy of homolysis (kcal/mol) |
| --- | --- | --- |
| C-H | NCc1[c][nH]c(=O)nc1N + [H] (hydrogen atom) | 111.9 |
| C-N | NCc1[c]nc(=O)[nH]c1 + [NH2] (amino radical) | 109.2 |
| N-H | [NH]c1nc(=O)[nH]cc1CN + [H] (hydrogen atom) | 107.9 |
| C-C | [CH2]N + Nc1[c]c[nH]c(=O)n1 | 102.3 |
| N-H | [NH]Cc1c[nH]c(=O)nc1N + [H] (hydrogen atom) | 102.1 |
| N-H | NCC1=C[N]C(=O)N=C1N + [H] (hydrogen atom) | 101.1 |
| C-H | N[CH]c1c[nH]c(=O)nc1N + [H] (hydrogen atom) | 85.4 |
| C-N | [NH2] (amino radical) + [CH2]c1c[nH]c(=O)nc1N | 76.7 |

**Nc1nc(=O)[nH]cc1-c1ccc(C(F)(F)F)cc1**

| bond | radicals formed | enthalpy of homolysis (kcal/mol) |
| --- | --- | --- |
| C-C | Nc1[c]c[nH]c(=O)n1 + FC(F)(F)c1cc[c]cc1 | 121.0 |
| C-F | Nc1nc(=O)[nH]cc1-c1ccc([C](F)F)cc1 + [F] (fluorine atom) | 118.5 |
| C-H | Nc1nc(=O)[nH]cc1-c1c[c]c(C(F)(F)F)cc1 + [H] (hydrogen atom) | 114.3 |
| C-H | Nc1nc(=O)[nH]cc1-c1[c]cc(C(F)(F)F)cc1 + [H] (hydrogen atom) | 113.0 |
| C-H | Nc1nc(=O)[nH][c]c1-c1ccc(C(F)(F)F)cc1 + [H] (hydrogen atom) | 112.5 |
| C-C | Nc1nc(=O)[nH]cc1-c1cc[c]cc1 + F[C](F)F | 110.3 |
| N-H | [NH]c1nc(=O)[nH]cc1-c1ccc(C(F)(F)F)cc1 + [H] (hydrogen atom) | 106.8 |
| C-N | [NH2] (amino radical) + O=c1n[c]c(-c2ccc(C(F)(F)F)cc2)c[nH]1 | 106.4 |
| N-H | NC1=NC(=O)[N]C=C1c1ccc(C(F)(F)F)cc1 + [H] (hydrogen atom) | 100.4 |

**Nc1nc(=O)[nH]cc1-c1ccc(Cl)cc1**

| bond | radicals formed | enthalpy of homolysis (kcal/mol) |
| --- | --- | --- |
| C-C | Nc1[c]c[nH]c(=O)n1 + Clc1cc[c]cc1 | 121.5 |
| C-H | Nc1nc(=O)[nH]cc1-c1c[c]c(Cl)cc1 + [H] (hydrogen atom) | 114.5 |
| C-H | Nc1nc(=O)[nH]cc1-c1[c]cc(Cl)cc1 + [H] (hydrogen atom) | 112.7 |
| C-H | Nc1nc(=O)[nH][c]c1-c1ccc(Cl)cc1 + [H] (hydrogen atom) | 112.6 |
| N-H | [NH]c1nc(=O)[nH]cc1-c1ccc(Cl)cc1 + [H] (hydrogen atom) | 106.9 |
| C-N | [NH2] (amino radical) + O=c1n[c]c(-c2ccc(Cl)cc2)c[nH]1 | 106.5 |
| N-H | NC1=NC(=O)[N]C=C1c1ccc(Cl)cc1 + [H] (hydrogen atom) | 99.6 |
| C-Cl | Nc1nc(=O)[nH]cc1-c1cc[c]cc1 + [Cl] (chlorine atom) | 96.9 |

**Nc1nc(=O)[nH]cc1-c1ccccc1**

| bond | radicals formed | enthalpy of homolysis (kcal/mol) |
| --- | --- | --- |
| C-C | Nc1[c]c[nH]c(=O)n1 + [c]1ccccc1 (phenyl radical) | 121.3 |
| C-H | Nc1nc(=O)[nH]cc1-c1cc[c]cc1 + [H] (hydrogen atom) | 113.2 |
| C-H | Nc1nc(=O)[nH]cc1-c1c[c]ccc1 + [H] (hydrogen atom) | 112.8 |
| C-H | Nc1nc(=O)[nH][c]c1-c1ccccc1 + [H] (hydrogen atom) | 112.6 |
| C-H | Nc1nc(=O)[nH]cc1-c1[c]cccc1 + [H] (hydrogen atom) | 112.4 |
| N-H | [NH]c1nc(=O)[nH]cc1-c1ccccc1 + [H] (hydrogen atom) | 107.2 |
| C-N | [NH2] (amino radical) + O=c1n[c]c(-c2ccccc2)c[nH]1 | 106.6 |
| N-H | NC1=NC(=O)[N]C=C1c1ccccc1 + [H] (hydrogen atom) | 99.4 |

**Nc1nc(=O)[nH]cc1B(O)O**

| bond | radicals formed | enthalpy of homolysis (kcal/mol) |
| --- | --- | --- |
| B-O | Nc1nc(=O)[nH]cc1[B]O + [OH] (hydroxyl radical) | 145.8 |
| C-B | Nc1[c]c[nH]c(=O)n1 + O[B]O | 125.6 |
| O-H | Nc1nc(=O)[nH]cc1B([O])O + [H] (hydrogen atom) | 114.5 |
| C-H | Nc1nc(=O)[nH][c]c1B(O)O + [H] (hydrogen atom) | 108.7 |
| C-N | [NH2] (amino radical) + O=c1n[c]c(B(O)O)c[nH]1 | 106.3 |
| N-H | NC1=NC(=O)[N]C=C1B(O)O + [H] (hydrogen atom) | 104.6 |
| N-H | [NH]c1nc(=O)[nH]cc1B(O)O + [H] (hydrogen atom) | 101.8 |